## Vibrations, calculated (isolated molecules, harmonic)

### C#C[C@H](C=O)/C=C/NC(C)=O, C8H9NO2

Vibrational wavenumbers, cm⁻¹: 34, 44, 55, 72, 84, 122, 157, 185, 264, 304, 337, 397, 456, 466, 502, 511, 611, 636, 659, 668, 684, 826, 912, 959, 997, 1001, 1002, 1058, 1064, 1113, 1215, 1242, 1252, 1293, 1319, 1341, 1402, 1405, 1476, 1497, 1530, 1725, 1774, 1783, 2179, 2952, 3055, 3066, 3130, 3162, 3170, 3222, 3461, 3645
Zero-point energy: 96.5 kcal/mol
Entropy at 298.15 K (vibrations below 60 cm^-1 counted as 60): 469.7 J/(mol K)
Rotational constants (GHz): 2.073, 0.490, 0.413

### C#C[C@H](C=O)/C=C/OC(F)(F)F, C7H5F3O2

Vibrational wavenumbers, cm⁻¹: 15, 50, 59, 80, 89, 155, 180, 229, 308, 314, 389, 442, 460, 469, 501, 597, 625, 664, 669, 681, 718, 827, 910, 921, 951, 986, 1058, 1112, 1176, 1214, 1242, 1250, 1305, 1320, 1337, 1370, 1403, 1737, 1787, 2178, 2954, 3071, 3195, 3221, 3459
Zero-point energy: 68.2 kcal/mol
Entropy at 298.15 K (vibrations below 60 cm^-1 counted as 60): 462.9 J/(mol K)
Rotational constants (GHz): 1.809, 0.413, 0.367

### C#C[C@H](C=O)/C=C/[N+](=O)[O-], C6H5NO3

Vibrational wavenumbers, cm⁻¹: 34, 70, 94, 108, 139, 170, 242, 291, 332, 480, 519, 582, 620, 663, 682, 730, 757, 828, 874, 954, 982, 1008, 1044, 1120, 1240, 1266, 1306, 1315, 1393, 1413, 1596, 1718, 1790, 2182, 2970, 2994, 3216, 3259, 3458
Zero-point energy: 63.5 kcal/mol
Entropy at 298.15 K (vibrations below 60 cm^-1 counted as 60): 420.5 J/(mol K)
Rotational constants (GHz): 2.043, 0.797, 0.602

### C#C[C@H](C=O)/C=C\[N+](=O)[O-], C6H5NO3

Vibrational wavenumbers, cm⁻¹: 22, 63, 91, 121, 160, 195, 251, 351, 380, 450, 489, 588, 635, 654, 680, 741, 748, 832, 838, 945, 976, 1012, 1044, 1108, 1240, 1249, 1276, 1374, 1401, 1416, 1589, 1705, 1795, 2180, 2972, 3068, 3190, 3260, 3460
Zero-point energy: 63.7 kcal/mol
Entropy at 298.15 K (vibrations below 60 cm^-1 counted as 60): 414.7 J/(mol K)
Rotational constants (GHz): 2.741, 0.824, 0.731

### C#C[C@H](C=O)/C=C/c1ccco1, C10H8O2

Vibrational wavenumbers, cm⁻¹: 42, 53, 82, 94, 124, 149, 192, 296, 315, 362, 444, 461, 502, 605, 618, 658, 664, 674, 751, 796, 810, 850, 882, 899, 915, 956, 980, 995, 1033, 1058, 1097, 1112, 1188, 1224, 1236, 1285, 1300, 1329, 1342, 1403, 1428, 1530, 1607, 1708, 1783, 2176, 2952, 3066, 3180, 3185, 3259, 3270, 3293, 3460
Zero-point energy: 93.9 kcal/mol
Entropy at 298.15 K (vibrations below 60 cm^-1 counted as 60): 447.0 J/(mol K)
Rotational constants (GHz): 1.926, 0.453, 0.379